## Enthalpies of homolysis, calculated (isolated molecules, 298.15 K, machine-learned potential, ±0.02 eV)

### C=C(C)CSCC(C)C

bond: radicals formed, enthalpy of homolysis (eV)
- C-H: [CH]=C(C)CSCC(C)C + [H] (hydrogen atom), 4.864
- C-H: [CH2]C(C)CSCC(=C)C + [H] (hydrogen atom), 4.410
- C-C: C=[C]CSCC(C)C + [CH3] (methyl radical), 4.383
- C-H: C=C(C)CSC[C](C)C + [H] (hydrogen atom), 4.192
- C-H: C=C(C)CS[CH]C(C)C + [H] (hydrogen atom), 4.065
- C-C: C=[C]C + [CH2]SCC(C)C, 4.001
- C-H: [CH2]C(=C)CSCC(C)C + [H] (hydrogen atom), 3.879
- C-C: C=C(C)CSC[CH]C + [CH3] (methyl radical), 3.780
- C-H: C=C(C)[CH]SCC(C)C + [H] (hydrogen atom), 3.596
- C-C: [CH2]SCC(=C)C + C[CH]C (isopropyl radical), 3.520
- C-S: C=C(C)C[S] + [CH2]C(C)C, 3.276
- C-S: [CH2]C(=C)C + CC(C)C[S], 2.682

### C=C(C)CSCC(F)F

- C-F: C=C(C)CSC[CH]F + [F] (fluorine atom), 5.250
- C-H: [CH]=C(C)CSCC(F)F + [H] (hydrogen atom), 4.868
- C-C: C=[C]CSCC(F)F + [CH3] (methyl radical), 4.388
- C-H: C=C(C)CSC[C](F)F + [H] (hydrogen atom), 4.382
- C-H: C=C(C)CS[CH]C(F)F + [H] (hydrogen atom), 4.130
- C-C: C=[C]C + [CH2]SCC(F)F, 4.079
- C-H: [CH2]C(=C)CSCC(F)F + [H] (hydrogen atom), 3.878
- C-C: [CH2]SCC(=C)C + F[CH]F, 3.830
- C-H: C=C(C)[CH]SCC(F)F + [H] (hydrogen atom), 3.706
- C-S: C=C(C)C[S] + [CH2]C(F)F, 3.340
- C-S: [CH2]C(=C)C + FC(F)C[S], 2.753

### C=C(C)CSCCl

- C-H: [CH]=C(C)CSCCl + [H] (hydrogen atom), 4.869
- C-C: C=[C]CSCCl + [CH3] (methyl radical), 4.361
- C-C: C=[C]C + [CH2]SCCl, 4.101
- C-H: C=C(C)CS[CH]Cl + [H] (hydrogen atom), 4.067
- C-H: [CH2]C(=C)CSCCl + [H] (hydrogen atom), 3.881
- C-H: C=C(C)[CH]SCCl + [H] (hydrogen atom), 3.732
- C-Cl: [CH2]SCC(=C)C + [Cl] (chlorine atom), 3.342
- C-S: C=C(C)C[S] + [CH2]Cl, 3.187
- C-S: [CH2]C(=C)C + [S]CCl, 2.791

### C=CCCSCC

- C-H: [CH]=CCCSCC + [H] (hydrogen atom), 4.819
- C-H: C=[C]CCSCC + [H] (hydrogen atom), 4.671
- C-H: [CH2]CSCCC=C + [H] (hydrogen atom), 4.355
- C-C: [CH]=C (vinyl radical) + [CH2]CSCC, 4.304
- C-H: C=CCCS[CH]C + [H] (hydrogen atom), 4.020
- C-H: C=CC[CH]SCC + [H] (hydrogen atom), 4.011
- C-H: C=C[CH]CSCC + [H] (hydrogen atom), 3.635
- C-C: [CH2]SCCC=C + [CH3] (methyl radical), 3.555
- C-S: [CH2]CC=C + CC[S], 3.184
- C-S: C=CCC[S] + [CH2]C (ethyl radical), 3.164
- C-C: [CH2]C=C (allyl radical) + [CH2]SCC, 2.899

### C=CCCSCC=C

- C-H: [CH]=CCSCCC=C + [H] (hydrogen atom), 4.848
- C-H: [CH]=CCCSCC=C + [H] (hydrogen atom), 4.818
- C-H: C=[C]CSCCC=C + [H] (hydrogen atom), 4.740
- C-H: C=[C]CCSCC=C + [H] (hydrogen atom), 4.684
- C-C: [CH]=C (vinyl radical) + [CH2]CSCC=C, 4.305
- C-C: [CH2]SCCC=C + [CH]=C (vinyl radical), 4.081
- C-H: C=CC[CH]SCC=C + [H] (hydrogen atom), 4.055
- C-H: C=C[CH]CSCC=C + [H] (hydrogen atom), 3.704
- C-H: C=C[CH]SCCC=C + [H] (hydrogen atom), 3.581
- C-S: [CH2]CC=C + C=CC[S], 3.266
- C-C: [CH2]C=C (allyl radical) + [CH2]SCC=C, 2.943
- C-S: C=CCC[S] + [CH2]C=C (allyl radical), 2.615

### C=CCSCC

- C-H: [CH]=CCSCC + [H] (hydrogen atom), 4.829
- C-H: C=[C]CSCC + [H] (hydrogen atom), 4.695
- C-H: [CH2]CSCC=C + [H] (hydrogen atom), 4.352
- C-C: [CH]=C (vinyl radical) + [CH2]SCC, 4.067
- C-H: C=CCS[CH]C + [H] (hydrogen atom), 4.046
- C-C: [CH2]SCC=C + [CH3] (methyl radical), 3.586
- C-H: C=C[CH]SCC + [H] (hydrogen atom), 3.556
- C-S: C=CC[S] + [CH2]C (ethyl radical), 3.233
- C-S: [CH2]C=C (allyl radical) + CC[S], 2.602

### C=CCSCC(=O)OC

- C-H: [CH]=CCSCC(=O)OC + [H] (hydrogen atom), 4.845
- C-H: C=[C]CSCC(=O)OC + [H] (hydrogen atom), 4.737
- C-H: [CH2]OC(=O)CSCC=C + [H] (hydrogen atom), 4.364
- C-O: C=CCSC[C]=O + C[O] (methoxy radical), 4.350
- C-C: [CH]=C (vinyl radical) + [CH2]SCC(=O)OC, 4.152
- C-H: C=CCS[CH]C(=O)OC + [H] (hydrogen atom), 3.791
- C-C: [CH2]SCC=C + CO[C]=O, 3.745
- C-O: C=CCSCC([O])=O + [CH3] (methyl radical), 3.720
- C-H: C=C[CH]SCC(=O)OC + [H] (hydrogen atom), 3.637
- C-S: C=CC[S] + [CH2]C(=O)OC, 3.087
- C-S: [CH2]C=C (allyl radical) + COC(=O)C[S], 2.715

### C=CCSCC(C)(C)C

- C-H: [CH]=CCSCC(C)(C)C + [H] (hydrogen atom), 4.827
- C-H: C=[C]CSCC(C)(C)C + [H] (hydrogen atom), 4.681
- C-H: [CH2]C(C)(C)CSCC=C + [H] (hydrogen atom), 4.434
- C-C: [CH]=C (vinyl radical) + [CH2]SCC(C)(C)C, 4.073
- C-H: C=CCS[CH]C(C)(C)C + [H] (hydrogen atom), 4.066
- C-C: C=CCSC[C](C)C + [CH3] (methyl radical), 3.716
- C-H: C=C[CH]SCC(C)(C)C + [H] (hydrogen atom), 3.546
- C-C: [CH2]SCC=C + C[C](C)C (tert-butyl radical), 3.461
- C-S: C=CC[S] + [CH2]C(C)(C)C, 3.276
- C-S: [CH2]C=C (allyl radical) + CC(C)(C)C[S], 2.567